**Calculated bond dissociation enthalpy by substituent (isolated molecules, 298.15 K, machine-learned potential, ±0.5 kcal/mol)**

| substituent | molecule | product | bond dissociation enthalpy (kcal/mol) |
| --- | --- | --- | --- |
| mercapto | CC(CS)OC(=O)COC(F)(F)F | C[CH]OC(=O)COC(F)(F)F + [CH2]S | 83.5 |
| methoxy | COCC(C)OC(=O)COC(F)(F)F | [CH2]OC + C[CH]OC(=O)COC(F)(F)F | 86.0 |
| chloro | CC(CCl)OC(=O)COC(F)(F)F | C[CH]OC(=O)COC(F)(F)F + [CH2]Cl | 87.6 |
| trimethylsilyl | CC(C[Si](C)(C)C)OC(=O)COC(F)(F)F | C[CH]OC(=O)COC(F)(F)F + [CH2][Si](C)(C)C | 87.9 |
| H | CC(C)OC(=O)COC(F)(F)F | [CH3] + C[CH]OC(=O)COC(F)(F)F | 90.5 |
| 2-hydroxyethyl | CC(CCCO)OC(=O)COC(F)(F)F | C[CH]OC(=O)COC(F)(F)F + [CH2]CCO | 90.6 |

| substituent | molecule | product | bond dissociation enthalpy (kcal/mol) |
| --- | --- | --- | --- |
| carbamoyl | Cc1ccc(C(N)=O)s1 | Cc1c[c]c(C(N)=O)s1 + [H] | 114.2 |
| phenyl | Cc1ccc(-c2ccccc2)s1 | Cc1c[c]c(-c2ccccc2)s1 + [H] | 114.8 |
| 4-chlorophenyl | Cc1ccc(-c2ccc(Cl)cc2)s1 | Cc1c[c]c(-c2ccc(Cl)cc2)s1 + [H] | 114.8 |
| isopropyl | Cc1ccc(C(C)C)s1 | Cc1c[c]c(C(C)C)s1 + [H] | 115.0 |
| benzyl | Cc1ccc(Cc2ccccc2)s1 | Cc1c[c]c(Cc2ccccc2)s1 + [H] | 115.1 |
| H | 2-methylthiophene (Cc1cccs1) | Cc1c[c]cs1 + [H] | 115.2 |
| amino | Cc1ccc(N)s1 | Cc1c[c]c(N)s1 + [H] | 115.8 |
| acetamido | CC(=O)Nc1ccc(C)s1 | CC(=O)Nc1[c]cc(C)s1 + [H] | 115.9 |
| methoxycarbonyl | COC(=O)c1ccc(C)s1 | COC(=O)c1[c]cc(C)s1 + [H] | 116.6 |
| trifluoromethyl | Cc1ccc(C(F)(F)F)s1 | Cc1c[c]c(C(F)(F)F)s1 + [H] | 116.8 |
| cyano | Cc1ccc(C#N)s1 | Cc1c[c]c(C#N)s1 + [H] | 116.9 |
| chloro | Cc1ccc(Cl)s1 | Cc1c[c]c(Cl)s1 + [H] | 116.9 |